# Bond dissociation enthalpies (calculated, isolated molecules, 298.15 K, machine-learned potential, ±2 kJ/mol)

## C#CC1(NC(=O)NC(Sc2nnsn2)C(F)F)CCCCC1

{"bond": "C-C", "radicals_formed": "[C]#C + O=C(N[C]1CCCCC1)NC(Sc1nnsn1)C(F)F", "bond_dissociation_enthalpy_kj_per_mol": 497}
{"bond": "C-N", "radicals_formed": "C#C[C]1CCCCC1 + [NH]C(=O)NC(Sc1nnsn1)C(F)F", "bond_dissociation_enthalpy_kj_per_mol": 332}
{"bond": "C-N", "radicals_formed": "C#CC1([NH])CCCCC1 + O=[C]NC(Sc1nnsn1)C(F)F", "bond_dissociation_enthalpy_kj_per_mol": 400}
{"bond": "C-N", "radicals_formed": "C#CC1(N[C]=O)CCCCC1 + [NH]C(Sc1nnsn1)C(F)F", "bond_dissociation_enthalpy_kj_per_mol": 394}
{"bond": "C-N", "radicals_formed": "C#CC1(NC([NH])=O)CCCCC1 + FC(F)[CH]Sc1nnsn1", "bond_dissociation_enthalpy_kj_per_mol": 360}
{"bond": "C-S", "radicals_formed": "C#CC1(NC(=O)N[CH]C(F)F)CCCCC1 + [S]c1nnsn1", "bond_dissociation_enthalpy_kj_per_mol": 279}
{"bond": "C-S", "radicals_formed": "C#CC1(NC(=O)NC([S])C(F)F)CCCCC1 + [c]1nnsn1", "bond_dissociation_enthalpy_kj_per_mol": 385}
{"bond": "C-C", "radicals_formed": "C#CC1(NC(=O)N[CH]Sc2nnsn2)CCCCC1 + F[CH]F", "bond_dissociation_enthalpy_kj_per_mol": 349}
{"bond": "C-F", "radicals_formed": "C#CC1(NC(=O)NC([CH]F)Sc2nnsn2)CCCCC1 + [F]", "bond_dissociation_enthalpy_kj_per_mol": 494}
{"bond": "C-H", "radicals_formed": "[C]#CC1(NC(=O)NC(Sc2nnsn2)C(F)F)CCCCC1 + [H]", "bond_dissociation_enthalpy_kj_per_mol": 558}
{"bond": "N-H", "radicals_formed": "C#CC1([N]C(=O)NC(Sc2nnsn2)C(F)F)CCCCC1 + [H]", "bond_dissociation_enthalpy_kj_per_mol": 433}
{"bond": "N-H", "radicals_formed": "C#CC1(NC(=O)[N]C(Sc2nnsn2)C(F)F)CCCCC1 + [H]", "bond_dissociation_enthalpy_kj_per_mol": 434}
{"bond": "C-H", "radicals_formed": "C#CC1(NC(=O)N[C](Sc2nnsn2)C(F)F)CCCCC1 + [H]", "bond_dissociation_enthalpy_kj_per_mol": 397}
{"bond": "C-H", "radicals_formed": "C#CC1(NC(=O)NC(Sc2nnsn2)[C](F)F)CCCCC1 + [H]", "bond_dissociation_enthalpy_kj_per_mol": 427}
{"bond": "C-H", "radicals_formed": "C#CC1(NC(=O)NC(Sc2nnsn2)C(F)F)[CH]CCCC1 + [H]", "bond_dissociation_enthalpy_kj_per_mol": 422}
{"bond": "C-H", "radicals_formed": "C#CC1(NC(=O)NC(Sc2nnsn2)C(F)F)C[CH]CCC1 + [H]", "bond_dissociation_enthalpy_kj_per_mol": 412}
{"bond": "C-H", "radicals_formed": "C#CC1(NC(=O)NC(Sc2nnsn2)C(F)F)CC[CH]CC1 + [H]", "bond_dissociation_enthalpy_kj_per_mol": 416}

## COc1cncc([N+](=O)[O-])c1

{"bond": "C-O", "radicals_formed": "[CH3] + [O]c1cncc([N+](=O)[O-])c1", "bond_dissociation_enthalpy_kj_per_mol": 289}
{"bond": "C-O", "radicals_formed": "C[O] + O=[N+]([O-])c1c[c]cnc1", "bond_dissociation_enthalpy_kj_per_mol": 430}
{"bond": "C-H", "radicals_formed": "[CH2]Oc1cncc([N+](=O)[O-])c1 + [H]", "bond_dissociation_enthalpy_kj_per_mol": 413}
{"bond": "C-H", "radicals_formed": "COc1[c]ncc([N+](=O)[O-])c1 + [H]", "bond_dissociation_enthalpy_kj_per_mol": 448}
{"bond": "C-H", "radicals_formed": "COc1cn[c]c([N+](=O)[O-])c1 + [H]", "bond_dissociation_enthalpy_kj_per_mol": 463}
{"bond": "C-H", "radicals_formed": "COc1[c]c([N+](=O)[O-])cnc1 + [H]", "bond_dissociation_enthalpy_kj_per_mol": 483}
{"bond": "C-N", "radicals_formed": "COc1c[c]cnc1 + O=[N+][O-]", "bond_dissociation_enthalpy_kj_per_mol": 301}

## CC(C)c1nc(C(N)=O)cc(S(C)(=O)=O)n1

{"bond": "C-C", "radicals_formed": "[CH3] + C[CH]c1nc(C(N)=O)cc(S(C)(=O)=O)n1", "bond_dissociation_enthalpy_kj_per_mol": 326}
{"bond": "C-C", "radicals_formed": "C[CH]C + CS(=O)(=O)c1cc(C(N)=O)n[c]n1", "bond_dissociation_enthalpy_kj_per_mol": 430}
{"bond": "C-C", "radicals_formed": "CC(C)c1n[c]cc(S(C)(=O)=O)n1 + N[C]=O", "bond_dissociation_enthalpy_kj_per_mol": 407}
{"bond": "C-N", "radicals_formed": "CC(C)c1nc([C]=O)cc(S(C)(=O)=O)n1 + [NH2]", "bond_dissociation_enthalpy_kj_per_mol": 442}
{"bond": "C-S", "radicals_formed": "CC(C)c1n[c]cc(C(N)=O)n1 + C[S](=O)=O", "bond_dissociation_enthalpy_kj_per_mol": 308}
{"bond": "C-S", "radicals_formed": "CC(C)c1nc(C(N)=O)cc([S](=O)=O)n1 + [CH3]", "bond_dissociation_enthalpy_kj_per_mol": 306}
{"bond": "C-H", "radicals_formed": "[CH2]C(C)c1nc(C(N)=O)cc(S(C)(=O)=O)n1 + [H]", "bond_dissociation_enthalpy_kj_per_mol": 429}
{"bond": "C-H", "radicals_formed": "C[C](C)c1nc(C(N)=O)cc(S(C)(=O)=O)n1 + [H]", "bond_dissociation_enthalpy_kj_per_mol": 359}
{"bond": "N-H", "radicals_formed": "CC(C)c1nc(C([NH])=O)cc(S(C)(=O)=O)n1 + [H]", "bond_dissociation_enthalpy_kj_per_mol": 490}
{"bond": "C-H", "radicals_formed": "CC(C)c1nc(C(N)=O)[c]c(S(C)(=O)=O)n1 + [H]", "bond_dissociation_enthalpy_kj_per_mol": 500}
{"bond": "C-H", "radicals_formed": "[CH2]S(=O)(=O)c1cc(C(N)=O)nc(C(C)C)n1 + [H]", "bond_dissociation_enthalpy_kj_per_mol": 439}

## O=CC1CC(S)C(=O)O1

{"bond": "C-C", "radicals_formed": "[CH]=O + O=C1O[CH]CC1S", "bond_dissociation_enthalpy_kj_per_mol": 336}
{"bond": "C-S", "radicals_formed": "O=CC1C[CH]C(=O)O1 + [SH]", "bond_dissociation_enthalpy_kj_per_mol": 286}
{"bond": "C-H", "radicals_formed": "O=[C]C1CC(S)C(=O)O1 + [H]", "bond_dissociation_enthalpy_kj_per_mol": 382}
{"bond": "C-H", "radicals_formed": "O=C[C]1CC(S)C(=O)O1 + [H]", "bond_dissociation_enthalpy_kj_per_mol": 355}
{"bond": "C-H", "radicals_formed": "O=CC1[CH]C(S)C(=O)O1 + [H]", "bond_dissociation_enthalpy_kj_per_mol": 414}
{"bond": "C-H", "radicals_formed": "O=CC1C[C](S)C(=O)O1 + [H]", "bond_dissociation_enthalpy_kj_per_mol": 351}
{"bond": "S-H", "radicals_formed": "O=CC1CC([S])C(=O)O1 + [H]", "bond_dissociation_enthalpy_kj_per_mol": 371}